## Conformers, computed (isolated molecules, atoms numbered as in the SMILES, hydrogens last, ±0.1 kcal/mol)

### CN[C@@]1(C(=O)OC)CC[C@H](B(O)O)CCS1

| conformer | shape | ΔE (kcal/mol) |
| --- | --- | --- |
| 1 | C1-N2-C3-C4 -64°; N2-C3-C4-O5 -32°; C3-C4-O6-C7 177°; C9-C10-B11-O12 86°; C10-B11-O12-H29 4° | 0.00 |
| 2 | C1-N2-C3-C4 -67°; N2-C3-C4-O5 152°; C3-C4-O6-C7 -175°; C9-C10-B11-O12 49°; C10-B11-O12-H29 180° | 0.30 |
| 3 | C1-N2-C3-C4 48°; N2-C3-C4-O5 -125°; C3-C4-O6-C7 -178°; C9-C10-B11-O12 152°; C10-B11-O12-H29 -3° | 0.72 |
| 4 | C1-N2-C3-C4 52°; N2-C3-C4-O5 -139°; C3-C4-O6-C7 178°; C9-C10-B11-O12 -48°; C10-B11-O12-H29 -1° | 0.99 |
| 5 | C1-N2-C3-C4 -63°; N2-C3-C4-O5 -26°; C3-C4-O6-C7 175°; C9-C10-B11-O12 -162°; C10-B11-O12-H29 -177° | 0.99 |

### CN[C@@]1(C(=O)OCF)CCCCCO1

| conformer | shape | ΔE (kcal/mol) |
| --- | --- | --- |
| 1 | C1-N2-C3-C4 53°; N2-C3-C4-O5 -136°; C3-C4-O6-C7 177°; C4-O6-C7-F8 179° | 0.00 |
| 2 | C1-N2-C3-C4 59°; N2-C3-C4-O5 -128°; C3-C4-O6-C7 179°; C4-O6-C7-F8 177° | 0.88 |
| 3 | C1-N2-C3-C4 58°; N2-C3-C4-O5 38°; C3-C4-O6-C7 -174°; C4-O6-C7-F8 82° | 0.97 |
| 4 | C1-N2-C3-C4 51°; N2-C3-C4-O5 -127°; C3-C4-O6-C7 -178°; C4-O6-C7-F8 85° | 1.39 |
| 5 | C1-N2-C3-C4 -174°; N2-C3-C4-O5 106°; C3-C4-O6-C7 178°; C4-O6-C7-F8 83° | 1.92 |

### CN[C@@]1(C(=O)c2ccccc2)CCNC1

| conformer | shape | ΔE (kcal/mol) |
| --- | --- | --- |
| 1 | C1-N2-C3-C4 63°; N2-C3-C4-O5 -135°; C3-C4-C6-C7 -174° | 0.00 |
| 2 | C1-N2-C3-C4 58°; N2-C3-C4-O5 -134°; C3-C4-C6-C7 27° | 0.17 |
| 3 | C1-N2-C3-C4 -61°; N2-C3-C4-O5 125°; C3-C4-C6-C7 14° | 0.28 |
| 4 | C1-N2-C3-C4 63°; N2-C3-C4-O5 -130°; C3-C4-C6-C7 176° | 0.66 |
| 5 | C1-N2-C3-C4 -58°; N2-C3-C4-O5 131°; C3-C4-C6-C7 154° | 0.76 |

### CN[C@@]1(C(C)(C)C)CCCCNO1

| conformer | shape | ΔE (kcal/mol) |
| --- | --- | --- |
| 1 | C1-N2-C3-C4 -174°; N2-C3-C4-C5 -171° | 0.00 |
| 2 | C1-N2-C3-C4 98°; N2-C3-C4-C5 -51° | 1.36 |
| 3 | C1-N2-C3-C4 -102°; N2-C3-C4-C5 -66° | 2.47 |
| 4 | C1-N2-C3-C4 98°; N2-C3-C4-C5 68° | 3.31 |
| 5 | C1-N2-C3-C4 73°; N2-C3-C4-C5 167° | 4.42 |